**Conformers, calculated (isolated molecules, atoms numbered as in the SMILES, hydrogens last, machine-learned potential, ±0.4 kJ/mol)**

CP(C)C[C@@H](F)C=O:

conformer,shape,ΔE (kJ/mol)
1,C1-P2-C4-C5 175°; P2-C4-C5-F6 66°; C4-C5-C7-O8 54°,0.0
2,C1-P2-C4-C5 -171°; P2-C4-C5-F6 -57°; C4-C5-C7-O8 59°,0.5
3,C1-P2-C4-C5 175°; P2-C4-C5-F6 66°; C4-C5-C7-O8 63°,5.3
4,C1-P2-C4-C5 -51°; P2-C4-C5-F6 73°; C4-C5-C7-O8 59°,5.5
5,C1-P2-C4-C5 103°; P2-C4-C5-F6 164°; C4-C5-C7-O8 48°,5.6

O=[N+]([O-])[C@@H]1CCC=C[C@H]1c1ccc(F)cc1:

conformer,shape,ΔE (kJ/mol)
1,O1-N2-C4-C5 72°; C8-C9-C10-C11 -139°,0.0
2,O1-N2-C4-C5 119°; C8-C9-C10-C11 -152°,5.9

Cc1ccnc(C(=O)O)c1:

conformer,shape,ΔE (kJ/mol)
1,N5-C6-C7-O8 180°; C6-C7-O9-H16 0°; hydrogen bond O9-H···N5 1.97 Å,0.0
2,N5-C6-C7-O8 -179°; C6-C7-O9-H16 180°,16.8
3,N5-C6-C7-O8 0°; C6-C7-O9-H16 -180°,22.6

CN(C)C(=C=O)CS:

conformer,shape,ΔE (kJ/mol)
1,C1-N2-C4-C5 36°; N2-C4-C7-S8 64°; C4-C7-S8-H17 -51°,0.0
2,C1-N2-C4-C5 -55°; N2-C4-C7-S8 67°; C4-C7-S8-H17 68°,3.2
3,C1-N2-C4-C5 75°; N2-C4-C7-S8 75°; C4-C7-S8-H17 -166°,7.2
4,C1-N2-C4-C5 -107°; N2-C4-C7-S8 -104°; C4-C7-S8-H17 58°,12.6

CCO[C@@H]1Cc2ccccc2[C@@H](NS(=O)(=O)c2cscn2)C1:

conformer,shape,ΔE (kJ/mol)
1,C1-C2-O3-C4 174°; C2-O3-C4-C5 -176°; C11-C12-N13-S14 -128°; C12-N13-S14-O15 -177°; N13-S14-C17-C18 114°,0.0
2,C1-C2-O3-C4 -174°; C2-O3-C4-C5 -73°; C11-C12-N13-S14 -132°; C12-N13-S14-O15 50°; N13-S14-C17-C18 116°,1.2
3,C1-C2-O3-C4 -85°; C2-O3-C4-C5 -85°; C11-C12-N13-S14 -122°; C12-N13-S14-O15 54°; N13-S14-C17-C18 119°,6.3
4,C1-C2-O3-C4 -178°; C2-O3-C4-C5 -84°; C11-C12-N13-S14 77°; C12-N13-S14-O15 -173°; N13-S14-C17-C18 125°,14.2

CCO[C@@H]1Cc2ccccc2[C@H](NS(=O)(=O)c2cscn2)C1:

conformer,shape,ΔE (kJ/mol)
1,C1-C2-O3-C4 177°; C2-O3-C4-C5 -162°; C11-C12-N13-S14 123°; C12-N13-S14-O15 -174°; N13-S14-C17-C18 120°,0.0
2,C1-C2-O3-C4 -170°; C2-O3-C4-C5 -69°; C11-C12-N13-S14 138°; C12-N13-S14-O15 46°; N13-S14-C17-C18 124°,0.8
3,C1-C2-O3-C4 -63°; C2-O3-C4-C5 -62°; C11-C12-N13-S14 119°; C12-N13-S14-O15 -176°; N13-S14-C17-C18 121°,6.5
4,C1-C2-O3-C4 -61°; C2-O3-C4-C5 -61°; C11-C12-N13-S14 139°; C12-N13-S14-O15 47°; N13-S14-C17-C18 123°,6.5
5,C1-C2-O3-C4 113°; C2-O3-C4-C5 -70°; C11-C12-N13-S14 -51°; C12-N13-S14-O15 -167°; N13-S14-C17-C18 -122°,12.4